Conformers of COCC(=O)/C=C/[C@@H](O)S(C)(=O)=O, computed (isolated molecules, atoms numbered as in the SMILES, hydrogens last, ±0.4 kJ/mol):

conformer: shape | relative energy (kJ/mol)
1: C1-O2-C3-C4 179°; O2-C3-C4-O5 167°; C3-C4-C6-C7 -175°; C6-C7-C8-O9 0°; C7-C8-O9-H22 173° | 0.00
2: C1-O2-C3-C4 -71°; O2-C3-C4-O5 150°; C3-C4-C6-C7 -180°; C6-C7-C8-O9 -1°; C7-C8-O9-H22 174° | 1.00
3: C1-O2-C3-C4 67°; O2-C3-C4-O5 -130°; C3-C4-C6-C7 11°; C6-C7-C8-O9 2°; C7-C8-O9-H22 172° | 1.53
4: C1-O2-C3-C4 -74°; O2-C3-C4-O5 3°; C3-C4-C6-C7 -176°; C6-C7-C8-O9 1°; C7-C8-O9-H22 172° | 2.72
5: C1-O2-C3-C4 74°; O2-C3-C4-O5 -2°; C3-C4-C6-C7 -175°; C6-C7-C8-O9 1°; C7-C8-O9-H22 172° | 3.20